Deprotonation enthalpies (calculated, gas phase, 298.15 K, from a machine-learned potential, ±0.4 kcal/mol)

CC(=O)OCC=CCl

ion formed: atom, deprotonation enthalpy (kcal/mol)
[CH2-]C(=O)OCC=CCl: C, 366.3

C=C=CCC#N

C=C=C[CH-]C#N: C, 356.2

N#CCC(=O)NCCO

N#C[CH-]C(=O)NCCO: C, 335.7
N#CCC(=O)[N-]CCO: N, 339.7

CS(=O)C1CC1Cl

CS(=O)[C-]1CC1Cl: C, 365.5
[CH2-]S(=O)C1CC1Cl: C, 368.1

NCC1CCOC1

[NH-]CC1CCOC1: N, 391.7